Computed conformers (isolated molecules, atoms numbered as in the SMILES, hydrogens last, from a machine-learned potential, ±0.4 kJ/mol)

**c1ccc(/N=N/[C@H]2CO[C@@H]3SCC[C@@H]23)cc1**

conformer: shape | energy above the lowest (kJ/mol)
- 1: C3-C4-N5-N6 4°; N5-N6-C7-C8 124° | 0.00
- 2: C3-C4-N5-N6 -170°; N5-N6-C7-C8 129° | 0.18
- 3: C3-C4-N5-N6 -10°; N5-N6-C7-C8 118° | 0.35
- 4: C3-C4-N5-N6 179°; N5-N6-C7-C8 -16° | 7.13

**C=C[C@H](C=O)N/C=C\OC(F)(F)F**

- 1: C1-C2-C3-C4 -110°; C2-C3-C4-O5 -129°; C2-C3-N6-C7 -73°; C3-N6-C7-C8 -156°; C7-C8-O9-C10 -132° | 0.00
- 2: C1-C2-C3-C4 -101°; C2-C3-C4-O5 -124°; C2-C3-N6-C7 -90°; C3-N6-C7-C8 14°; C7-C8-O9-C10 133°; hydrogen bond N6-H···O5 2.13 Å | 1.19
- 3: C1-C2-C3-C4 -102°; C2-C3-C4-O5 -123°; C2-C3-N6-C7 -91°; C3-N6-C7-C8 16°; C7-C8-O9-C10 -124°; hydrogen bond N6-H···O5 2.12 Å | 2.70
- 4: C1-C2-C3-C4 -115°; C2-C3-C4-O5 114°; C2-C3-N6-C7 -174°; C3-N6-C7-C8 151°; C7-C8-O9-C10 137° | 8.24
- 5: C1-C2-C3-C4 99°; C2-C3-C4-O5 95°; C2-C3-N6-C7 -70°; C3-N6-C7-C8 -147°; C7-C8-O9-C10 -160° | 10.61

**CC#CC(=O)CC(=O)[Si](C)(C)C**

- 1: C3-C4-C6-C7 87°; C4-C6-C7-O8 -111°; C6-C7-Si9-C10 -90° | 0.00
- 2: C3-C4-C6-C7 -91°; C4-C6-C7-O8 110°; C6-C7-Si9-C10 -30° | 0.04
- 3: C3-C4-C6-C7 179°; C4-C6-C7-O8 -121°; C6-C7-Si9-C10 -113° | 0.05
- 4: C3-C4-C6-C7 80°; C4-C6-C7-O8 -116°; C6-C7-Si9-C10 -87° | 0.08
- 5: C3-C4-C6-C7 -96°; C4-C6-C7-O8 111°; C6-C7-Si9-C10 -30° | 0.18